## Reaction thermochemistry, computed (gas phase, 298.15 K, ±2 to 4 kJ/mol)

| reaction | type | ΔH (kJ/mol) | ΔG (kJ/mol) |
| --- | --- | --- | --- |
| CC1(CC(=O)O)OCCO1 + CO → COC(=O)CC1(C)OCCO1 + O | esterification with methanol | -22.6 | -19.6 |
| CC1(CC(=O)O)OCCO1 + ClCl → O=C(O)CC1(CCl)OCCO1 + Cl | chlorination of a saturated carbon | -113.5 | -112.5 |
| CC1(CF)OCCO1 + C → CC1(C)OCCO1 + CF | exchange of groups with methane | 16.5 | 12.4 |
| CC1(CF)OCCO1 + ClCl → CC1(C(F)Cl)OCCO1 + Cl | chlorination of a saturated carbon | -124.2 | -120.9 |
| CC1(Cc2ccccc2)OCCO1 + ClCl → CC1(Cc2cccc(Cl)c2)OCCO1 + Cl | chlorination of the aromatic ring | -124.9 | -122.1 |
| CC1(Cc2ccccc2)OCCO1 + ClCl → ClCC1(Cc2ccccc2)OCCO1 + Cl | chlorination of a saturated carbon | -112.2 | -109.3 |
| CC1(Cl)OCCO1 + ClCl → CC1(Cl)OCC(Cl)O1 + Cl | chlorination of a saturated carbon | -128.4 | -125.0 |
| CC1(Cl)OCCO1 → C=C1OCCO1 + Cl | loss of hydrogen chloride | 81.4 | 38.9 |
| CC1(F)OCCO1 + ClCl → FC1(CCl)OCCO1 + Cl | chlorination of a saturated carbon | -103.6 | -100.4 |
| CC1(F)OCCO1 + ClCl → CC1(F)OCC(Cl)O1 + Cl | chlorination of a saturated carbon | -132.5 | -128.7 |
| CC1(O)OCCO1 + ClCl → CC1(O)OCC(Cl)O1 + Cl | chlorination of a saturated carbon | -143.2 | -138.6 |
| CC1(O)OCCO1 → C=C1OCCO1 + O | loss of water | 84.4 | 40.5 |
| CC1(OC(F)(F)F)OCCO1 + ClCl → CC1(OC(F)(F)F)OCC(Cl)O1 + Cl | chlorination of a saturated carbon | -126.1 | -123.3 |
| CC1(OC(F)(F)F)OCCO1 + ClCl → FC(F)(F)OC1(CCl)OCCO1 + Cl | chlorination of a saturated carbon | -99.3 | -96.9 |
| CC1([N+](=O)[O-])OCCO1 + ClCl → CC1([N+](=O)[O-])OCC(Cl)O1 + Cl | chlorination of a saturated carbon | -127.2 | -124.6 |
| CC1([N+](=O)[O-])OCCO1 + ClCl → O=[N+]([O-])C1(CCl)OCCO1 + Cl | chlorination of a saturated carbon | -99.1 | -98.3 |
| CC1([SiH3])OCCO1 + ClCl → CC1([SiH3])OCC(Cl)O1 + Cl | chlorination of a saturated carbon | -139.4 | -135.8 |
| CC1([SiH3])OCCO1 + ClCl → [SiH3]C1(CCl)OCCO1 + Cl | chlorination of a saturated carbon | -113.7 | -110.4 |
| CC1([Si](C)(C)C)OCCO1 + ClCl → CC1([Si](C)(C)CCl)OCCO1 + Cl | chlorination of a saturated carbon | -106.6 | -105.1 |
| CC1([Si](C)(C)C)OCCO1 + ClCl → CC1([Si](C)(C)C)OCC(Cl)O1 + Cl | chlorination of a saturated carbon | -139.8 | -136.0 |
| CC1(c2ccc(C#N)cc2)OCCO1 + ClCl → CC1(c2ccc(C#N)cc2Cl)OCCO1 + Cl | chlorination of the aromatic ring | -106.7 | -102.5 |
| CC1(c2ccc(C#N)cc2)OCCO1 + ClCl → N#Cc1ccc(C2(CCl)OCCO2)cc1 + Cl | chlorination of a saturated carbon | -108.8 | -105.0 |
| CC1(c2ccc(C(F)(F)F)cc2)OCCO1 + ClCl → FC(F)(F)c1ccc(C2(CCl)OCCO2)cc1 + Cl | chlorination of a saturated carbon | -109.2 | -105.5 |
| CC1(c2ccc(C(F)(F)F)cc2)OCCO1 + O[N+](=O)[O-] → CC1(c2ccc(C(F)(F)F)c([N+](=O)[O-])c2)OCCO1 + O | nitration of the aromatic ring with nitric acid | -93.3 | -86.1 |